**Bond strengths, computed (gas phase, 298.15 K, ±0.5 kcal/mol)**

C1NC2CSNC2CO1

{"bond": "C-H", "radicals_formed": "[CH]1NC2CSNC2CO1 + hydrogen atom, [H]", "bond_dissociation_enthalpy_kcal_per_mol": 93.9}
{"bond": "N-H", "radicals_formed": "C1[N]C2CSNC2CO1 + hydrogen atom, [H]", "bond_dissociation_enthalpy_kcal_per_mol": 96.1}
{"bond": "C-H", "radicals_formed": "C1N[C]2CSNC2CO1 + hydrogen atom, [H]", "bond_dissociation_enthalpy_kcal_per_mol": 91.2}
{"bond": "C-H", "radicals_formed": "[CH]1SNC2COCNC12 + hydrogen atom, [H]", "bond_dissociation_enthalpy_kcal_per_mol": 90.3}
{"bond": "N-H", "radicals_formed": "C1NC2CS[N]C2CO1 + hydrogen atom, [H]", "bond_dissociation_enthalpy_kcal_per_mol": 75.8}
{"bond": "C-H", "radicals_formed": "C1NC2CSN[C]2CO1 + hydrogen atom, [H]", "bond_dissociation_enthalpy_kcal_per_mol": 92.6}
{"bond": "C-H", "radicals_formed": "[CH]1OCNC2CSNC12 + hydrogen atom, [H]", "bond_dissociation_enthalpy_kcal_per_mol": 92.3}

C1NC2NCOC2N1

{"bond": "C-H", "radicals_formed": "[CH]1NC2NCOC2N1 + hydrogen atom, [H]", "bond_dissociation_enthalpy_kcal_per_mol": 91.9}
{"bond": "N-H", "radicals_formed": "C1[N]C2NCOC2N1 + hydrogen atom, [H]", "bond_dissociation_enthalpy_kcal_per_mol": 96.6}
{"bond": "C-H", "radicals_formed": "C1N[C]2NCOC2N1 + hydrogen atom, [H]", "bond_dissociation_enthalpy_kcal_per_mol": 97.8}
{"bond": "N-H", "radicals_formed": "C1NC2[N]COC2N1 + hydrogen atom, [H]", "bond_dissociation_enthalpy_kcal_per_mol": 97.2}
{"bond": "C-H", "radicals_formed": "[CH]1NC2NCNC2O1 + hydrogen atom, [H]", "bond_dissociation_enthalpy_kcal_per_mol": 93.9}
{"bond": "C-H", "radicals_formed": "C1N[C]2OCNC2N1 + hydrogen atom, [H]", "bond_dissociation_enthalpy_kcal_per_mol": 97.9}
{"bond": "N-H", "radicals_formed": "C1[N]C2OCNC2N1 + hydrogen atom, [H]", "bond_dissociation_enthalpy_kcal_per_mol": 99.8}

C1NC2OCC2S1

{"bond": "C-H", "radicals_formed": "[CH]1NC2OCC2S1 + hydrogen atom, [H]", "bond_dissociation_enthalpy_kcal_per_mol": 91.7}
{"bond": "N-H", "radicals_formed": "C1[N]C2OCC2S1 + hydrogen atom, [H]", "bond_dissociation_enthalpy_kcal_per_mol": 100.6}
{"bond": "C-H", "radicals_formed": "C1N[C]2OCC2S1 + hydrogen atom, [H]", "bond_dissociation_enthalpy_kcal_per_mol": 99.8}
{"bond": "C-H", "radicals_formed": "[CH]1OC2NCSC12 + hydrogen atom, [H]", "bond_dissociation_enthalpy_kcal_per_mol": 95.5}
{"bond": "C-H", "radicals_formed": "C1NC2OC[C]2S1 + hydrogen atom, [H]", "bond_dissociation_enthalpy_kcal_per_mol": 101.7}

C1NC2OCOC2O1

{"bond": "C-H", "radicals_formed": "[CH]1NC2OCOC2O1 + hydrogen atom, [H]", "bond_dissociation_enthalpy_kcal_per_mol": 91.2}
{"bond": "N-H", "radicals_formed": "C1[N]C2OCOC2O1 + hydrogen atom, [H]", "bond_dissociation_enthalpy_kcal_per_mol": 96.8}
{"bond": "C-H", "radicals_formed": "C1N[C]2OCOC2O1 + hydrogen atom, [H]", "bond_dissociation_enthalpy_kcal_per_mol": 100.8}
{"bond": "C-H", "radicals_formed": "[CH]1OC2NCOC2O1 + hydrogen atom, [H]", "bond_dissociation_enthalpy_kcal_per_mol": 93.1}
{"bond": "C-H", "radicals_formed": "C1NC2OCO[C]2O1 + hydrogen atom, [H]", "bond_dissociation_enthalpy_kcal_per_mol": 102.3}

C1NC2SCCC2O1

{"bond": "C-H", "radicals_formed": "[CH]1NC2SCCC2O1 + hydrogen atom, [H]", "bond_dissociation_enthalpy_kcal_per_mol": 92.0}
{"bond": "N-H", "radicals_formed": "C1[N]C2SCCC2O1 + hydrogen atom, [H]", "bond_dissociation_enthalpy_kcal_per_mol": 93.0}
{"bond": "C-H", "radicals_formed": "C1N[C]2SCCC2O1 + hydrogen atom, [H]", "bond_dissociation_enthalpy_kcal_per_mol": 94.0}
{"bond": "C-H", "radicals_formed": "[CH]1CC2OCNC2S1 + hydrogen atom, [H]", "bond_dissociation_enthalpy_kcal_per_mol": 93.6}
{"bond": "C-H", "radicals_formed": "[CH]1CSC2NCOC12 + hydrogen atom, [H]", "bond_dissociation_enthalpy_kcal_per_mol": 100.3}
{"bond": "C-H", "radicals_formed": "C1NC2SCC[C]2O1 + hydrogen atom, [H]", "bond_dissociation_enthalpy_kcal_per_mol": 95.4}

C1NC2SCCC2S1

{"bond": "C-H", "radicals_formed": "[CH]1NC2SCCC2S1 + hydrogen atom, [H]", "bond_dissociation_enthalpy_kcal_per_mol": 90.5}
{"bond": "N-H", "radicals_formed": "C1[N]C2SCCC2S1 + hydrogen atom, [H]", "bond_dissociation_enthalpy_kcal_per_mol": 93.9}
{"bond": "C-H", "radicals_formed": "C1CC2SCN[C]2S1 + hydrogen atom, [H]", "bond_dissociation_enthalpy_kcal_per_mol": 91.3}
{"bond": "C-H", "radicals_formed": "[CH]1CC2SCNC2S1 + hydrogen atom, [H]", "bond_dissociation_enthalpy_kcal_per_mol": 92.0}
{"bond": "C-H", "radicals_formed": "[CH]1CSC2NCSC12 + hydrogen atom, [H]", "bond_dissociation_enthalpy_kcal_per_mol": 97.4}
{"bond": "C-H", "radicals_formed": "C1NC2SCC[C]2S1 + hydrogen atom, [H]", "bond_dissociation_enthalpy_kcal_per_mol": 92.3}

C1NC2c3nn[nH]c3CCC2S1

{"bond": "C-H", "radicals_formed": "[CH]1NC2c3nn[nH]c3CCC2S1 + hydrogen atom, [H]", "bond_dissociation_enthalpy_kcal_per_mol": 89.8}
{"bond": "N-H", "radicals_formed": "C1[N]C2c3nn[nH]c3CCC2S1 + hydrogen atom, [H]", "bond_dissociation_enthalpy_kcal_per_mol": 95.7}
{"bond": "C-H", "radicals_formed": "C1N[C]2c3nn[nH]c3CCC2S1 + hydrogen atom, [H]", "bond_dissociation_enthalpy_kcal_per_mol": 85.9}
{"bond": "N-H", "radicals_formed": "C1NC2C3=C(CCC2S1)[N]N=N3 + hydrogen atom, [H]", "bond_dissociation_enthalpy_kcal_per_mol": 104.2}
{"bond": "C-H", "radicals_formed": "[CH]1CC2SCNC2c2nn[nH]c21 + hydrogen atom, [H]", "bond_dissociation_enthalpy_kcal_per_mol": 88.7}
{"bond": "C-H", "radicals_formed": "[CH]1Cc2[nH]nnc2C2NCSC12 + hydrogen atom, [H]", "bond_dissociation_enthalpy_kcal_per_mol": 98.7}
{"bond": "C-H", "radicals_formed": "C1NC2[C](CCc3[nH]nnc32)S1 + hydrogen atom, [H]", "bond_dissociation_enthalpy_kcal_per_mol": 92.1}